Bonds broken and formed (calculated, gas phase, 298.15 K, bond dissociation enthalpies in kJ/mol, ±2 kJ/mol)

CC(C)(C)C1=CC1F + water, O -> OC1=CC1F + isobutane, CC(C)C
Broken: C-C in CC(C)(C)C1=CC1F 419.1, O-H in water, O 496.4
Formed: C-O in OC1=CC1F 448.4, C-H in isobutane, CC(C)C 404.9
ΔH = 915.5 - 853.3 = 62.2 kJ/mol